**Computed conformers (gas phase, atoms numbered as in the SMILES, hydrogens last, ±0.1 kcal/mol)**

**COC(=O)[C@H]1[C@H]2CC[C@@H](N)N[C@H]2C[C@@](NO)(SC)[C@H]1/C=N\O**

conformer: shape | ΔE (kcal/mol)
1: C1-O2-C3-O4 -6°; O2-C3-C5-C6 154°; C8-C9-N10-H33 -180°; C13-C14-N15-O16 172°; C14-N15-O16-H40 121°; C3 on C5 equatorial; C7 on C6 axial; N11 on C12 equatorial; N15 on C14 axial; S17 on C14 equatorial; C20 on C19 axial; C5 on C6 equatorial; N10 on C9 axial; C13 on C12 axial | 0.00
2: C1-O2-C3-O4 0°; O2-C3-C5-C6 47°; C8-C9-N10-H33 179°; C13-C14-N15-O16 174°; C14-N15-O16-H40 -40°; C3 on C5 equatorial; C7 on C6 axial; N11 on C12 equatorial; N15 on C14 axial; S17 on C14 equatorial; C20 on C19 axial; C5 on C6 equatorial; N10 on C9 axial; C13 on C12 axial | 0.13
3: C1-O2-C3-O4 -5°; O2-C3-C5-C6 149°; C8-C9-N10-H33 -77°; C13-C14-N15-O16 62°; C14-N15-O16-H40 -125°; C3 on C5 equatorial; C7 on C6 axial; N11 on C12 equatorial; N15 on C14 axial; S17 on C14 equatorial; C20 on C19 axial; C5 on C6 equatorial; N10 on C9 axial; C13 on C12 axial | 0.90
4: C1-O2-C3-O4 -6°; O2-C3-C5-C6 166°; C8-C9-N10-H33 55°; C13-C14-N15-O16 -64°; C14-N15-O16-H40 123°; hydrogen bond N15-H···O22 2.23 Å | 2.31
5: C1-O2-C3-O4 -6°; O2-C3-C5-C6 166°; C8-C9-N10-H33 -176°; C13-C14-N15-O16 178°; C14-N15-O16-H40 122° | 4.11

**COC(=O)[C@H]1[C@H]2CC[C@@H](N)N[C@H]2C[C@@](NO)(SC)[C@@H]1/C=N/O**

1: C1-O2-C3-O4 1°; O2-C3-C5-C6 79°; C8-C9-N10-H33 -174°; C13-C14-N15-O16 58°; C14-N15-O16-H40 -128° | 0.00
2: C1-O2-C3-O4 1°; O2-C3-C5-C6 84°; C8-C9-N10-H33 -57°; C13-C14-N15-O16 169°; C14-N15-O16-H40 -40° | 0.24
3: C1-O2-C3-O4 3°; O2-C3-C5-C6 -100°; C8-C9-N10-H33 57°; C13-C14-N15-O16 34°; C14-N15-O16-H40 111° | 0.62
4: C1-O2-C3-O4 3°; O2-C3-C5-C6 -98°; C8-C9-N10-H33 57°; C13-C14-N15-O16 52°; C14-N15-O16-H40 118° | 1.17
5: C1-O2-C3-O4 -3°; O2-C3-C5-C6 126°; C8-C9-N10-H33 57°; C13-C14-N15-O16 41°; C14-N15-O16-H40 99° | 2.01

**COC(=O)[C@H]1[C@H]2CCC[C@@H]2[C@H]1NC(=O)NCOc1ccncc1**

1: C1-O2-C3-O4 0°; O2-C3-C5-C6 104°; C10-C11-N12-C13 -179°; C11-N12-C13-O14 16°; N12-C13-N15-C16 167°; hydrogen bond N12-H···O4 2.23 Å | 0.00
2: C1-O2-C3-O4 1°; O2-C3-C5-C6 94°; C10-C11-N12-C13 -151°; C11-N12-C13-O14 23°; N12-C13-N15-C16 38°; hydrogen bond N12-H···O4 2.07 Å | 2.81
3: C1-O2-C3-O4 1°; O2-C3-C5-C6 90°; C10-C11-N12-C13 -141°; C11-N12-C13-O14 8°; N12-C13-N15-C16 -163°; hydrogen bond N12-H···O4 2.15 Å | 3.64
4: C1-O2-C3-O4 0°; O2-C3-C5-C6 87°; C10-C11-N12-C13 -108°; C11-N12-C13-O14 -6°; N12-C13-N15-C16 165°; hydrogen bond N12-H···O4 2.13 Å | 3.78
5: C1-O2-C3-O4 1°; O2-C3-C5-C6 87°; C10-C11-N12-C13 -95°; C11-N12-C13-O14 -9°; N12-C13-N15-C16 167°; hydrogen bond N12-H···O4 2.12 Å | 3.87